A relaxed molecule: calculated positions (Å); atoms in the order of the SMILES, hydrogens last

C1: at (0.906, 1.136, 2.591)
C2: at (0.630, 1.043, 1.117)
O3: at (1.518, 1.174, 0.295)
C4: at (-0.801, 0.783, 0.718)
C5: at (-1.009, 0.513, -0.763)
N6: at (-0.523, -0.789, -1.196)
C7: at (-1.200, -1.893, -0.791)
O8: at (-2.176, -1.870, -0.064)
C9: at (0.643, -0.924, -2.039)
O10: at (1.847, -1.092, -1.345)
H11: at (0.180, 1.785, 3.079)
H12: at (0.795, 0.143, 3.029)
H13: at (1.914, 1.497, 2.761)
H14: at (-1.202, -0.039, 1.311)
H15: at (-1.374, 1.669, 1.011)
H16: at (-0.500, 1.269, -1.358)
H17: at (-2.077, 0.562, -0.972)
H18: at (-0.778, -2.824, -1.192)
H19: at (0.678, -0.049, -2.690)
H20: at (0.522, -1.816, -2.650)
H21: at (2.010, -0.278, -0.854)

Bonds of each atom but hydrogen, with their lengths:
C1: C2 1.502, H11 1.089, H12 1.091, H13 1.084
C2: C1 1.502, O3 1.217, C4 1.508
O3: C2 1.217
C4: C2 1.508, C5 1.520, H14 1.090, H15 1.095
C5: C4 1.520, N6 1.456, H16 1.088, H17 1.089
N6: C5 1.456, C7 1.357, C9 1.445
C7: N6 1.357, O8 1.217, H18 1.098
O8: C7 1.217
C9: N6 1.445, O10 1.400, H19 1.091, H20 1.088
O10: C9 1.400, H21 0.964

Double bonds: C2=O3, C7=O8

SMILES: CC(=O)CCN(C=O)CO